Calculated positions (Å), relaxed molecules. Atoms in no particular order

17
C4H9F2NO
F -0.881 1.838 -1.619
H 0.775 1.344 0.330
H 1.342 -1.807 0.809
H -0.088 -0.028 2.409
C 0.310 1.175 -1.731
H -1.834 0.756 0.007
C 0.708 0.557 -0.420
C -0.237 -0.544 0.045
C 0.404 -1.371 1.151
F 1.230 2.097 -2.111
H -0.273 -2.192 1.418
N -1.454 0.040 0.611
H 1.707 0.142 -0.559
H -0.438 -1.216 -0.801
O 0.695 -0.575 2.278
H 0.200 0.457 -2.544
H -2.166 -0.670 0.726

Bonds of each atom but hydrogen, with their lengths:
F1: C5 1.368
C5: F1 1.368, C7 1.503, F10 1.357, H16 1.090
C7: H2 1.089, C5 1.503, C8 1.524, H13 1.091
C8: C7 1.524, C9 1.523, N12 1.464, H14 1.099
C9: H3 1.089, C8 1.523, H11 1.097, O15 1.410
F10: C5 1.357
N12: H6 1.011, C8 1.464, H17 1.012
O15: H4 0.964, C9 1.410

SMILES: N[C@H](CO)CC(F)F

Atoms in the order of the SMILES: N12, C8, C9, O15, C7, C5, F1, F10


25
C10H9F3N2O
C -1.762 1.019 -0.567
C 0.378 -0.301 2.299
H -2.248 -2.303 -0.989
C -1.061 -1.414 0.557
C -0.578 -0.238 1.132
C -1.884 -1.381 -0.558
C 1.713 -0.806 1.801
H 1.716 -0.500 -0.777
H -2.028 1.973 -1.004
F 3.868 1.976 -0.255
H 0.033 -0.994 3.063
H -3.619 -0.927 -2.421
C 3.083 1.214 -0.993
C -0.937 0.975 0.550
H -0.568 1.901 0.972
H 0.504 0.688 2.737
H -0.786 -2.369 0.987
C 2.331 0.181 -0.188
H -3.524 0.734 -2.435
N 2.440 0.160 1.067
F 3.832 0.607 -1.919
O 2.152 -1.909 2.006
C -2.247 -0.160 -1.135
F 2.214 2.002 -1.636
N -3.024 -0.126 -2.292

Bonds of each atom but hydrogen, with their lengths:
C1: H9 1.083, C14 1.389, C23 1.396
C2: C5 1.510, C7 1.512, H11 1.088, H16 1.089
C4: C5 1.395, C6 1.386, H17 1.083
C5: C2 1.510, C4 1.395, C14 1.392
C6: H3 1.081, C4 1.386, C23 1.398
C7: C2 1.512, N20 1.414, O22 1.205
F10: C13 1.320
C13: F10 1.320, C18 1.510, F21 1.337, F24 1.338
C14: C1 1.389, C5 1.392, H15 1.082
C18: H8 1.090, C13 1.510, N20 1.260
N20: C7 1.414, C18 1.260
F21: C13 1.337
O22: C7 1.205
C23: C1 1.396, C6 1.398, N25 1.394
F24: C13 1.338
N25: H12 1.006, H19 1.005, C23 1.394

Double bonds: C7=O22, C18=N20
Aromatic bonds: C1:C14, C1:C23, C4:C5, C4:C6, C5:C14, C6:C23

SMILES: Nc1ccc(CC(=O)/N=C/C(F)(F)F)cc1

Atoms in the order of the SMILES: N25, C23, C1, C14, C5, C2, C7, O22, N20, C18, C13, F10, F21, F24, C4, C6